Enthalpies of isomers (calculated, gas phase, 298.15 K)

**C11H21OP (±2 kJ/mol)**

| isomer | relative enthalpy (kJ/mol) |
| --- | --- |
| C=C[C@H](OC/C=C/P(C)C)C(C)C | 0.0 |
| C=C[C@H](COC)C[C@H](C=C)P(C)C | 22.1 |

**C9H17FN2O2S (±3 kJ/mol)**

| isomer | relative enthalpy (kJ/mol) |
| --- | --- |
| CS(=O)(=O)[C@H]1CC[C@@H]2CNCN[C@@]2(F)C1 | 0.0 |
| CC(C)(C)N1CC[C@H](F)C[C@@H]([N+](=O)[O-])S1 | 312.2 |

**C10H9BN2O3 (±1.1 kJ/mol)**

| isomer | relative enthalpy (kJ/mol) |
| --- | --- |
| N#Cc1ccc([C@H]2NC(=O)[C@H]2B(O)O)cc1 | 2.9 |
| N#Cc1ccc([C@H]2NC(=O)[C@@H]2B(O)O)cc1 | 0.0 |

**C8H15N7S (±1.1 kJ/mol)**

| isomer | relative enthalpy (kJ/mol) |
| --- | --- |
| NN(/C=N\[C@H]1CCCNCC1)c1nnns1 | 48.6 |
| NN(/C=N/[C@H]1CCCNCC1)c1nnns1 | 0.0 |

**C7H9BrO2 (±0.8 kJ/mol)**

| isomer | relative enthalpy (kJ/mol) |
| --- | --- |
| C=C/C=C(\COC)C(=O)Br | 0.0 |
| C=C/C=C(/COC)C(=O)Br | 6.6 |

**C19H30F2N2O (±1.4 kJ/mol)**

| isomer | relative enthalpy (kJ/mol) |
| --- | --- |
| C=CN1C[C@H](N)[C@@H](C(=O)C2CCCC2)[C@H]2[C@H](C(F)F)[C@](C)(CC)[C@@H]21 | 20.4 |
| C=CN1C[C@H](N)[C@H](C(=O)C2CCCC2)[C@H]2[C@@H]1[C@](C)(CC)[C@@H]2C(F)F | 0.0 |
| C=CN1C[C@H](N)[C@H](C(=O)C2CCCC2)[C@@H]2[C@@H]1[C@@](C)(CC)[C@@H]2C(F)F | 31.2 |
| C=CN1C[C@H](N)[C@H](C(=O)C2CCCC2)[C@@H]2[C@@H](C(F)F)[C@@](C)(CC)[C@H]21 | 26.2 |